**Torsional profiles (computed, isolated molecules, the rest relaxed at each angle, atoms numbered as in the SMILES, hydrogens last, from a machine-learned potential, ±0.004 eV)**

**C=NCC**

C1-N2-C3-C4 angle (degrees)	energy (eV)
-165	0.072
-150	0.038
-135	0.010
-120	0.000
-105	0.010
-90	0.039
-75	0.079
-60	0.119
-45	0.133
-30	0.111
-15	0.080
0	0.067
15	0.080
30	0.111
45	0.133
60	0.119
75	0.079
90	0.039
105	0.010
120	0.000
135	0.010
150	0.038
165	0.072
180	0.088

**CC(C)=CCN**

C2-C4-C5-N6 angle (degrees)	energy (eV)
-165	0.035
-150	0.018
-135	0.004
-120	0.000
-105	0.007
-90	0.023
-75	0.036
-60	0.047
-45	0.080
-30	0.110
-15	0.127
0	0.144
15	0.127
30	0.110
45	0.080
60	0.047
75	0.036
90	0.023
105	0.007
120	0.000
135	0.004
150	0.018
165	0.035
180	0.048